Enthalpies of isomers (calculated, gas phase, 298.15 K)

C21H28OS (±1.4 kJ/mol)

isomer: ΔH relative to the lowest isomer listed (kJ/mol)
C#C[C@@]12CCCCCC[C@@H]1CO[C@@H](C#C[C@H]1C[C@H]1SC=C)CC2: 8
C#C[C@@]12CCCCCC[C@@H]1CO[C@@H](C#C[C@H]1C[C@@H]1SC=C)CC2: 2
C#C[C@@]12CCCCCC[C@@H]1CO[C@@H](C#C[C@@H]1C[C@@H]1SC=C)CC2: 1
C#C[C@@]12CCCCCC[C@H]1CO[C@@H](C#C[C@@H]1C[C@@H]1SC=C)CC2: 0

C9H8O2 (±0.9 kJ/mol)

O=C/C=C\C=C/c1ccco1: 21
O=C/C=C\C=C\c1ccco1: 11
O=C/C=C/C=C\c1ccco1: 7
O=C/C=C/C=C/c1ccco1: 0

C7H12F3NO2 (±2 kJ/mol)

CC(C)(C)C[C@@H](N=O)OC(F)(F)F: 201
CN(C)C[C@@H](CC=O)OC(F)(F)F: 77
CO/C(CCCO)=N/CC(F)(F)F: 51
CC(=O)C[C@@H](CN)COC(F)(F)F: 0

C9H16O2 (±0.9 kJ/mol)

CC(=O)[C@@H]1CO[C@H](C(C)C)C1: 2
CC(=O)[C@@H]1CO[C@@H](C(C)C)C1: 0